## Conformers, computed (isolated molecules, atoms numbered as in the SMILES, hydrogens last, ±0.1 kcal/mol)

### CC(C)[C@@H]1[C@@H](F)CCC[C@H]1C(F)F

conformer: shape | energy above the lowest (kcal/mol)
1: C1-C2-C4-C5 -42°; C9-C10-C11-F12 -176°; C2 on C4 axial; F6 on C5 axial; C11 on C10 axial | 0.00
2: C1-C2-C4-C5 -150°; C9-C10-C11-F12 -54°; C2 on C4 equatorial; F6 on C5 equatorial; C11 on C10 equatorial | 0.39
3: C1-C2-C4-C5 -76°; C9-C10-C11-F12 -158°; C2 on C4 equatorial; F6 on C5 equatorial; C11 on C10 equatorial | 1.08
4: C1-C2-C4-C5 -154°; C9-C10-C11-F12 -173°; C2 on C4 axial; F6 on C5 axial; C11 on C10 axial | 1.86
5: C1-C2-C4-C5 -11°; C9-C10-C11-F12 60°; C2 on C4 equatorial; F6 on C5 equatorial; C11 on C10 equatorial | 2.36

### CC(C)[C@H]1[C@@H](C(F)F)CCC[C@@H]1F

1: C1-C2-C4-C5 83°; C4-C5-C6-F7 -171°; C2 on C4 axial; C6 on C5 equatorial; F13 on C12 axial | 0.00
2: C1-C2-C4-C5 89°; C4-C5-C6-F7 72°; C2 on C4 axial; C6 on C5 equatorial; F13 on C12 axial | 0.83
3: C1-C2-C4-C5 86°; C4-C5-C6-F7 -172°; C2 on C4 axial; C6 on C5 equatorial; F13 on C12 axial | 1.83
4: C1-C2-C4-C5 174°; C4-C5-C6-F7 -57° | 3.94
5: C1-C2-C4-C5 171°; C4-C5-C6-F7 72° | 5.35

### CC(C)[C@@H]1[C@@H]2[C@@H](CC[C@H]2CS(C)(=O)=O)CS[C@H]1F

1: C1-C2-C4-C5 -64°; C8-C9-C10-S11 -160°; C9-C10-S11-C12 60° | 0.00
2: C1-C2-C4-C5 83°; C8-C9-C10-S11 -170°; C9-C10-S11-C12 171°; C2 on C4 equatorial; C9 on C5 equatorial; C7 on C6 axial; F18 on C17 equatorial | 0.22
3: C1-C2-C4-C5 -63°; C8-C9-C10-S11 -169°; C9-C10-S11-C12 161° | 0.38
4: C1-C2-C4-C5 -69°; C8-C9-C10-S11 -68°; C9-C10-S11-C12 -174° | 0.71
5: C1-C2-C4-C5 83°; C8-C9-C10-S11 -165°; C9-C10-S11-C12 69°; C2 on C4 equatorial; C9 on C5 equatorial; C7 on C6 axial; F18 on C17 equatorial | 1.00

### CC(C)[C@@H]1[C@H]2[C@@H](CC[C@H]2CS(C)(=O)=O)CS[C@@H]1F

1: C1-C2-C4-C5 170°; C8-C9-C10-S11 -95°; C9-C10-S11-C12 -180° | 0.00
2: C1-C2-C4-C5 -67°; C8-C9-C10-S11 -87°; C9-C10-S11-C12 -74° | 1.31

### CC(C)[C@@H]1[C@H]2[C@@H](CS(C)(=O)=O)CC[C@H]2CS[C@@H]1F

1: C1-C2-C4-C5 40°; C5-C6-C7-S8 -166°; C6-C7-S8-C9 173° | 0.00
2: C1-C2-C4-C5 -36°; C5-C6-C7-S8 -166°; C6-C7-S8-C9 173° | 0.89
3: C1-C2-C4-C5 76°; C5-C6-C7-S8 -171°; C6-C7-S8-C9 172° | 0.90
4: C1-C2-C4-C5 43°; C5-C6-C7-S8 -174°; C6-C7-S8-C9 63° | 0.98
5: C1-C2-C4-C5 175°; C5-C6-C7-S8 -171°; C6-C7-S8-C9 171° | 1.49

### CC(C)[C@@H]1[C@@H](N)CC[C@@]1(C)/N=C/c1n[nH]nc1C(C)(C)C

1: C1-C2-C4-C5 -56°; C4-C5-N6-H31 178°; C8-C9-N11-C12 -117°; N11-C12-C13-N14 177°; N16-C17-C18-C19 -119° | 0.00
2: C1-C2-C4-C5 -95°; C4-C5-N6-H31 53°; C8-C9-N11-C12 -26°; N11-C12-C13-N14 177°; N16-C17-C18-C19 121° | 1.27
3: C1-C2-C4-C5 34°; C4-C5-N6-H31 61°; C8-C9-N11-C12 23°; N11-C12-C13-N14 177°; N16-C17-C18-C19 0° | 2.35
4: C1-C2-C4-C5 27°; C4-C5-N6-H31 -64°; C8-C9-N11-C12 53°; N11-C12-C13-N14 -179°; N16-C17-C18-C19 119° | 3.48
5: C1-C2-C4-C5 52°; C4-C5-N6-H31 -180°; C8-C9-N11-C12 48°; N11-C12-C13-N14 -174°; N16-C17-C18-C19 -2° | 3.57